Geometry and vibrations (calculated, isolated molecules, Å, at the energy minimum)

**Clc1nc[nH]n1, C2H2ClN3**

Frequencies (harmonic, cm-1): 262, 337, 516, 548, 678, 731, 870, 983, 995, 1103, 1174, 1277, 1320, 1412, 1488, 1532, 3275, 3677
Zero-point energy: 133 kJ/mol
Entropy at 298.15 K (vibrations below 60 cm^-1 counted as 60): 299.3 J/(mol K)
Rotational constants (GHz): 9.894, 2.222, 1.815

8
Clc1nc[nH]n1
N 0.60 0.57 -0.63
C -0.74 -0.88 -0.04
N -0.15 -0.43 -1.13
C 0.43 0.67 0.70
N -0.42 -0.25 1.12
H 1.18 1.11 -1.24
H 0.93 1.40 1.31
Cl -1.83 -2.19 -0.09

**Clc1ncc(Br)nn1, C3HBrClN3**

Frequencies (harmonic, cm-1): 70, 193, 280, 296, 368, 395, 500, 528, 636, 792, 812, 962, 1039, 1053, 1145, 1220, 1286, 1380, 1526, 1564, 3199
Zero-point energy: 115 kJ/mol
Entropy at 298.15 K (vibrations below 60 cm^-1 counted as 60): 357.6 J/(mol K)
Rotational constants (GHz): 6.207, 0.477, 0.443

9
Clc1ncc(Br)nn1
N -0.93 -0.59 -1.03
C 0.04 0.29 -1.15
C 0.80 0.72 -0.05
N -1.19 -1.09 0.18
H 1.59 1.44 -0.15
Br 0.40 0.97 -2.85
N 0.55 0.23 1.15
Cl -0.82 -1.33 2.72
C -0.45 -0.66 1.19

**Clc1ncc(NCc2cnc3c(c2)CCCCCC3)s1, C15H18ClN3S**

Frequencies (harmonic, cm-1): 16, 18, 26, 64, 88, 102, 127, 136, 202, 213, 226, 246, 266, 304, 312, 355, 363, 385, 414, 441, 445, 454, 461, 523, 533, 563, 578, 593, 604, 629, 662, 696, 724, 730, 754, 778, 794, 814, 822, 860, 879, 905, 924, 955, 963, 992, 1012, 1018, 1029, 1062, 1069, 1076, 1098, 1120, 1152, 1159, 1182, 1191, 1201, 1231, 1251, 1256, 1267, 1272, 1290, 1294, 1312, 1317, 1326, 1357, 1373, 1376, 1381, 1391, 1398, 1400, 1453, 1458, 1479, 1489, 1490, 1495, 1500, 1502, 1505, 1510, 1515, 1585, 1613, 1650, 3002, 3017, 3023, 3025, 3032, 3045, 3054, 3062, 3070, 3074, 3077, 3079, 3103, 3109, 3151, 3166, 3220, 3572
Zero-point energy: 819 kJ/mol
Entropy at 298.15 K (vibrations below 60 cm^-1 counted as 60): 569.3 J/(mol K)
Rotational constants (GHz): 0.586, 0.140, 0.129

38
Clc1ncc(NCc2cnc3c(c2)CCCCCC3)s1
N 0.75 3.42 -1.06
C -0.46 -4.07 -0.26
H 2.56 2.84 -0.10
C -1.25 -2.19 -1.84
C -0.06 5.45 0.11
N -0.71 5.87 1.25
C -0.93 4.86 2.01
H -1.29 -2.37 1.81
C 0.25 -1.12 0.99
C 0.25 -3.67 1.04
Cl -1.68 4.96 3.55
C 1.79 2.44 -0.77
H 1.32 -3.62 0.86
H 0.01 -3.83 -2.35
C 0.20 4.12 0.01
H -0.47 1.07 -1.50
H 0.79 -2.66 -1.32
C -0.20 -2.36 1.70
C -0.15 -3.19 -1.48
H 0.20 6.18 -0.64
H 2.74 0.97 1.33
H -2.14 -2.73 -2.16
H -0.91 -1.59 -2.69
C -1.64 -1.24 -0.70
H 0.09 -4.47 1.77
H 0.23 -2.32 2.70
H 2.27 2.21 -1.72
N 1.37 -0.56 1.47
S -0.40 3.31 1.43
C -0.44 -0.57 -0.10
H -0.16 -5.10 -0.48
C 0.06 0.60 -0.67
H 1.03 4.07 -1.78
H -2.18 -1.80 0.07
C 1.22 1.18 -0.18
H -1.54 -4.11 -0.09
C 1.83 0.55 0.90
H -2.33 -0.49 -1.09

**Clc1nccc2snnc12, C5H2ClN3S**

Frequencies (harmonic, cm-1): 119, 194, 201, 262, 397, 418, 490, 498, 550, 568, 619, 628, 777, 778, 829, 871, 916, 984, 1087, 1166, 1218, 1258, 1320, 1367, 1419, 1465, 1562, 1611, 3197, 3225
Zero-point energy: 179 kJ/mol
Entropy at 298.15 K (vibrations below 60 cm^-1 counted as 60): 364.1 J/(mol K)
Rotational constants (GHz): 1.798, 0.892, 0.596

12
Clc1nccc2snnc12
H -1.57 1.89 0.69
C -1.79 -0.04 -0.22
N 2.76 0.62 0.58
S 1.57 1.81 0.99
N 2.26 -0.41 0.06
C 0.89 -0.36 -0.06
C 0.31 0.82 0.41
C 0.04 -1.34 -0.61
C -1.08 0.99 0.34
H -2.87 0.02 -0.30
Cl 0.73 -2.80 -1.20
N -1.25 -1.19 -0.68

**Clc1nccnn1, C3H2ClN3**

Frequencies (harmonic, cm-1): 151, 327, 380, 459, 492, 635, 793, 800, 882, 1005, 1013, 1054, 1105, 1152, 1232, 1359, 1423, 1563, 1581, 3189, 3217
Zero-point energy: 142 kJ/mol
Entropy at 298.15 K (vibrations below 60 cm^-1 counted as 60): 315.8 J/(mol K)
Rotational constants (GHz): 6.222, 1.743, 1.362

9
Clc1nccnn1
N 0.28 -1.05 -1.09
H 2.16 -0.27 -0.87
H 1.44 1.37 0.92
C 0.74 0.69 0.46
C -1.31 -0.13 0.24
N -0.52 0.74 0.86
N -0.99 -1.01 -0.70
Cl -2.96 -0.13 0.71
C 1.14 -0.21 -0.53

**Clc1ncn[nH]1, C2H2ClN3**

Frequencies (harmonic, cm-1): 253, 320, 512, 538, 690, 708, 905, 968, 1024, 1117, 1203, 1264, 1304, 1403, 1483, 1551, 3281, 3676
Zero-point energy: 133 kJ/mol
Entropy at 298.15 K (vibrations below 60 cm^-1 counted as 60): 299.9 J/(mol K)
Rotational constants (GHz): 9.992, 2.204, 1.806

8
Clc1ncn[nH]1
H -0.08 1.84 -0.68
H -1.13 -2.05 -0.44
C -0.63 -1.11 -0.26
C 0.67 0.29 0.56
N -0.94 -0.01 -0.92
N 0.36 -0.98 0.67
N -0.09 0.89 -0.38
Cl 1.84 1.13 1.44